Computed conformers of C#C[C@H](COC(F)(F)F)OC(C)=O (gas phase, atoms numbered as in the SMILES, hydrogens last, from a machine-learned potential, ±0.1 kcal/mol):

conformer: shape | relative energy (kcal/mol)
1: C2-C3-C4-O5 172°; C3-C4-O5-C6 175°; C4-O5-C6-F7 -61°; C2-C3-O10-C11 -86°; C3-O10-C11-C12 -180° | 0.00
2: C2-C3-C4-O5 -59°; C3-C4-O5-C6 171°; C4-O5-C6-F7 58°; C2-C3-O10-C11 -155°; C3-O10-C11-C12 180° | 0.87
3: C2-C3-C4-O5 66°; C3-C4-O5-C6 -174°; C4-O5-C6-F7 -59°; C2-C3-O10-C11 -152°; C3-O10-C11-C12 178° | 1.09
4: C2-C3-C4-O5 65°; C3-C4-O5-C6 -176°; C4-O5-C6-F7 -59°; C2-C3-O10-C11 -81°; C3-O10-C11-C12 177° | 1.23